One bond to hydrogen stretched or pressed: calculated positions (Å) and forces (eV/Å, ±0.009); atoms in the order of the SMILES, hydrogens last

molecule                        bond    relaxed length (Å)  length (Å)  force on H, away from its neighbour (eV/Å)  energy above the relaxed shape (eV)
CN(C)C[C@@](N)(C#N)S(C)(=O)=O   C1–H13  1.090               0.959       6.351                                       0.363
NC(=O)C(=O)/C=C/CO              N1–H10  1.004               0.883       8.387                                       0.444
CS[C@@H]1CCC=C[C@@H]1[S@](C)=O  C1–H14  1.089               0.959       6.346                                       0.363
Cc1ccc(COCC2CCC2)cc1            C6–H21  1.090               0.959       6.427                                       0.372

## CN(C)C[C@@](N)(C#N)S(C)(=O)=O

atom  x (Å)   y (Å)   z (Å)   Fx (eV/Å)  Fy (eV/Å)  Fz (eV/Å)
C1    -2.016  -0.393  -1.250  5.076      -2.815     -1.597
N2    -0.885  0.405   -0.797  0.115      -0.081     0.015
C3    -0.941  1.745   -1.362  0.000      0.012      -0.015
C4    0.379   -0.252  -1.074  0.019      0.045      0.025
C5    1.344   -0.229  0.116   0.011      0.013      0.019
N6    2.555   -0.922  -0.238  -0.009     -0.005     -0.007
C7    1.655   1.135   0.554   -0.018     -0.078     -0.032
N8    1.865   2.210   0.923   0.013      0.060      0.024
S9    0.583   -1.117  1.566   -0.007     -0.006     -0.028
C10   -0.555  -0.026  2.353   0.009      0.018      0.002
O11   1.669   -1.357  2.473   0.007      0.005      0.002
O12   -0.134  -2.228  1.003   0.004      0.001      0.008
H13   -2.830  0.050   -1.004  -5.378     2.952      1.643
H14   -1.989  -1.368  -0.769  0.079      -0.038     -0.036
H15   -2.020  -0.530  -2.340  0.093      -0.065     -0.021
H16   -0.907  1.728   -2.461  0.001      -0.003     -0.002
H17   -0.109  2.345   -0.999  -0.011     -0.001     0.002
H18   -1.867  2.227   -1.054  -0.002     0.005      -0.001
H19   0.208   -1.305  -1.294  -0.011     -0.012     -0.006
H20   0.905   0.190   -1.926  0.014      0.004      -0.013
H21   2.327   -1.857  -0.554  0.006      0.006      0.006
H22   3.165   -1.007  0.566   -0.007     0.000      0.002
H23   -0.014  0.843   2.716   -0.003     -0.007     0.003
H24   -1.319  0.249   1.634   0.003      0.001      -0.001
H25   -0.960  -0.599  3.184   -0.004     -0.010     0.011

## NC(=O)C(=O)/C=C/CO

atom  x (Å)   y (Å)   z (Å)   Fx (eV/Å)  Fy (eV/Å)  Fz (eV/Å)
N1    2.436   -0.282  -2.420  1.758      7.877      1.515
C2    1.738   0.373   -1.475  0.020      0.178      0.037
O3    1.910   1.528   -1.137  -0.007     -0.039     -0.007
C4    0.654   -0.502  -0.827  -0.009     -0.015     0.012
O5    0.555   -1.669  -1.155  0.017      0.012      -0.023
C6    -0.194  0.167   0.170   -0.022     0.004      0.018
C7    -1.165  -0.516  0.785   0.037      0.018      -0.023
C8    -2.079  0.046   1.821   -0.005     0.026      0.018
O9    -1.834  1.393   2.156   0.004      -0.014     -0.008
H10   2.246   -1.129  -2.580  -1.740     -8.049     -1.593
H11   3.177   0.189   -2.903  -0.038     0.026      0.049
H12   -0.006  1.213   0.359   -0.005     -0.007     0.003
H13   -1.306  -1.561  0.529   0.001      -0.009     0.002
H14   -3.104  0.008   1.451   -0.013     -0.006     -0.010
H15   -2.044  -0.599  2.706   0.002      0.000      0.009
H16   -0.959  1.456   2.542   0.001      -0.004     0.001

## CS[C@@H]1CCC=C[C@@H]1[S@](C)=O

atom  x (Å)   y (Å)   z (Å)   Fx (eV/Å)  Fy (eV/Å)  Fz (eV/Å)
C1    0.727   -1.892  2.515   -4.709     0.429      3.849
S2    -0.822  -1.829  1.603   -0.084     -0.004     -0.022
C3    -0.743  -0.153  0.924   0.016      -0.013     0.007
C4    -2.007  0.074   0.096   0.009      0.003      0.009
C5    -2.096  1.524   -0.362  -0.022     0.010      -0.017
C6    -0.776  2.067   -0.813  0.025      0.002      0.004
C7    0.394   1.458   -0.602  -0.010     0.013      -0.007
C8    0.516   0.145   0.100   -0.014     -0.001     -0.003
S9    0.879   -1.263  -1.040  0.012      -0.015     -0.005
C10   2.291   -0.512  -1.864  -0.002     -0.005     0.014
O11   -0.192  -1.336  -2.062  -0.003     0.004      -0.004
H12   0.832   -1.022  3.161   -0.081     -0.013     0.070
H13   0.690   -2.785  3.134   -0.079     0.023      0.066
H14   1.479   -1.960  1.924   4.935      -0.426     -3.968
H15   -0.737  0.543   1.768   -0.001     0.005      0.009
H16   -1.975  -0.586  -0.770  -0.006     0.000      -0.005
H17   -2.880  -0.188  0.693   -0.005     -0.006     0.003
H18   -2.821  1.612   -1.174  0.005      -0.002     0.019
H19   -2.472  2.159   0.448   0.008      -0.007     -0.008
H20   -0.778  3.030   -1.310  -0.001     -0.005     -0.002
H21   1.306   1.934   -0.937  0.002      0.001      0.000
H22   1.394   0.148   0.753   0.007      0.000      0.005
H23   3.042   -0.219  -1.131  0.000      0.001      -0.003
H24   1.951   0.339   -2.449  -0.003     0.009      -0.008
H25   2.694   -1.277  -2.522  0.001      -0.001     -0.001

## Cc1ccc(COCC2CCC2)cc1

atom  x (Å)   y (Å)   z (Å)   Fx (eV/Å)  Fy (eV/Å)  Fz (eV/Å)
C1    -4.704  -0.276  0.285   0.002      0.027      0.011
C2    -3.337  -0.390  -0.330  0.011      0.002      -0.031
C3    -3.020  0.291   -1.503  0.016      -0.017     0.018
C4    -1.761  0.167   -2.083  -0.014     -0.021     0.025
C5    -0.792  -0.650  -1.510  -0.068     0.099      0.047
C6    0.568   -0.812  -2.141  -0.410     5.481      2.704
O7    1.620   -0.790  -1.199  0.068      0.091      0.085
C8    1.823   0.498   -0.646  0.004      -0.025     0.005
C9    2.812   0.387   0.478   -0.024     0.008      0.007
C10   3.083   1.657   1.316   0.006      -0.005     0.002
C11   3.129   0.761   2.574   0.010      0.003      0.007
C12   2.360   -0.317  1.777   0.007      0.021      -0.010
C13   -1.103  -1.332  -0.333  0.025      -0.007     -0.035
C14   -2.357  -1.199  0.247   -0.020     -0.003     0.023
H15   -4.659  -0.394  1.366   -0.002     -0.001     -0.002
H16   -5.369  -1.047  -0.105  -0.008     -0.011     -0.002
H17   -5.154  0.691   0.065   0.002      -0.014     0.002
H18   -3.760  0.935   -1.961  -0.008     0.010      -0.004
H19   -1.529  0.717   -2.986  0.001      0.007      0.001
H20   0.717   -0.034  -2.900  -0.017     0.087      0.045
H21   0.632   -1.664  -2.576  0.422      -5.727     -2.887
H22   2.188   1.182   -1.425  0.002      -0.002     -0.004
H23   0.877   0.900   -0.264  -0.008     0.001      0.005
H24   3.744   -0.045  0.113   0.015      -0.002     0.001
H25   2.205   2.305   1.326   0.007      -0.002     0.002
H26   3.961   2.252   1.074   -0.006     -0.003     0.003
H27   2.677   1.143   3.486   0.000      -0.006     -0.006
H28   4.147   0.440   2.790   -0.010     0.002      -0.001
H29   1.281   -0.214  1.907   0.004      -0.004     0.002
H30   2.640   -1.358  1.917   -0.002     -0.005     0.000
H31   -0.349  -1.954  0.130   -0.003     0.010      0.004
H32   -2.580  -1.730  1.164   0.002      0.008      -0.012